Computed enthalpies of isomers (gas phase, 298.15 K)

C13H23N5S (±0.3 kcal/mol):

isomer	relative enthalpy (kcal/mol)
C[C@]1(N)CS[C@@H]2CCCCC[C@]2(Cc2nnn[nH]2)C1	0.0
C[C@]1(N)CS[C@H]2CCCCC[C@]2(Cc2nnn[nH]2)C1	1.6
C[C@]1(N)CS[C@@H]2CCCCC[C@@]2(Cc2nnn[nH]2)C1	10.4
C[C@]1(N)CS[C@H]2CCCCC[C@@]2(Cc2nnn[nH]2)C1	11.6

C13H14NOP (±0.3 kcal/mol):

isomer	relative enthalpy (kcal/mol)
CP(C)/C=C\[C@H](C=O)c1ccc(C#N)cc1	0.0
CP(C)/C=C/[C@H](C=O)c1ccc(C#N)cc1	0.5

C13H15BrN6O (±0.3 kcal/mol):

isomer	relative enthalpy (kcal/mol)
CO[C@](N)(c1ccncc1)[C@H]1[C@@H](N)c2ncnnc2[C@@H]1Br	0.0
CO[C@](N)(c1ccncc1)[C@H]1[C@H](N)c2ncnnc2[C@H]1Br	2.3
CO[C@](N)(c1ccncc1)[C@H]1[C@@H](Br)c2nncnc2[C@H]1N	3.5
CO[C@](N)(c1ccncc1)[C@H]1[C@@H](N)c2ncnnc2[C@H]1Br	4.9

C11H22 (±0.2 kcal/mol):

isomer	relative enthalpy (kcal/mol)
CC(C)[C@H]1CCC[C@@H]1C(C)C	0.0
CC(C)[C@@H]1CCC[C@@H]1C(C)C	2.8

C4H9NO2SSi (±0.4 kcal/mol):

isomer	relative enthalpy (kcal/mol)
NC(=O)CSC(=O)C[SiH3]	0.0
C[S@](=O)[SiH2]OCCC#N	17.5
CS(=O)(=O)C[SiH2]CC#N	18.8
CS(=O)(=O)C[C@H]([SiH3])C#N	32.5
C[S@](=O)[C@H]1NC(=O)[C@@H]1[SiH3]	44.5
C[S@](=O)[C@@H]1C(=O)N[C@H]1[SiH3]	48.3

C6H4N2O (±0.19 kcal/mol):

isomer	relative enthalpy (kcal/mol)
N#C/C=C/C(=O)CC#N	0.0
N#C/C=C\C(=O)CC#N	1.8

C9H12O2 (±0.2 kcal/mol):

isomer	relative enthalpy (kcal/mol)
C[C@H](O)[C@@H](O)c1ccccc1	0.0
C[C@H](O)[C@H](O)c1ccccc1	1.0

C3H4F3N3O4S (±0.2 kcal/mol):

isomer	relative enthalpy (kcal/mol)
NS(=O)(=O)[C@]1([N+](=O)[O-])N[C@]1(F)C(F)F	0.0
NS(=O)(=O)[C@]1([N+](=O)[O-])N[C@@]1(F)C(F)F	3.1